# Calculated electron affinities of radicals (gas phase, 298.15 K, machine-learned potential, ±2 kJ/mol)

radical,anion,electron affinity (kJ/mol)
[NH]Cc1ccnc(C2CC2)n1,[NH-]Cc1ccnc(C2CC2)n1,127
[CH2]C(=O)OC1CCCC1,[CH2-]C(=O)OC1CCCC1,169
CC(=O)O[CH]C(=O)NCO,CC(=O)O[CH-]C(=O)NCO,183
COC(=O)c1cccc(S(=O)(=O)N[CH]C(=O)O)c1,COC(=O)c1cccc(S(=O)(=O)N[CH-]C(=O)O)c1,226
[CH2]C(=O)OCC(=O)NCO,[CH2-]C(=O)OCC(=O)NCO,243
CC(=O)OCC(=O)NC[O],CC(=O)OCC(=O)NC[O-],259
CS(=O)(=O)N[C](B(O)O)C(=O)O,CS(=O)(=O)N[C-](B(O)O)C(=O)O,278
[CH2]S(=O)(=O)NC(B(O)O)C(=O)O,[CH2-]S(=O)(=O)NC(B(O)O)C(=O)O,283
FC(F)C1C2=C(CCC1Cc1cnsn1)[N]N=C2,FC(F)C1c2cn[n-]c2CCC1Cc1cnsn1,316
CC(=O)OCC(=O)[N]CO,CC(=O)OCC(=O)[N-]CO,319
O=C(O)[CH]C(=O)OCl,O=C(O)[CH-]C(=O)OCl,342
CS(=O)(=O)[N]C(B(O)O)C(=O)O,CS(=O)(=O)[N-]C(B(O)O)C(=O)O,383
COC(=O)c1cccc(S(=O)(=O)[N]CC(=O)O)c1,COC(=O)c1cccc(S(=O)(=O)[N-]CC(=O)O)c1,388
CS(=O)(=O)NC(B([O])O)C(=O)O,CS(=O)(=O)NC(B([O-])O)C(=O)O,392
[O]C(=O)CC(=O)OCl,O=C([O-])CC(=O)OCl,395
COC(=O)c1cccc(S(=O)(=O)NCC([O])=O)c1,COC(=O)c1cccc(S(=O)(=O)NCC(=O)[O-])c1,429
CS(=O)(=O)NC(B(O)O)C([O])=O,CS(=O)(=O)NC(B(O)O)C(=O)[O-],458